Bond lengths and angles, calculated (gas phase, atoms numbered as in the SMILES, hydrogens last):

OC[C@]1(B(O)O)C[C@H]2CCN[C@H]2C1

| bond | length (Å) |
| --- | --- |
| O1-C2 | 1.435 |
| C2-C3 | 1.524 |
| C3-B4 | 1.588 |
| B4-O5 | 1.365 |
| B4-O6 | 1.361 |
| C3-C7 | 1.546 |
| C7-C8 | 1.537 |
| C8-C9 | 1.533 |
| C9-C10 | 1.531 |
| C10-N11 | 1.466 |
| N11-C12 | 1.470 |
| C12-C13 | 1.537 |
| C13-C3 | 1.536 |
| C12-C8 | 1.564 |

| angle | value (degrees) |
| --- | --- |
| O1-C2-C3 | 109.3 |
| C2-C3-B4 | 112.4 |
| C2-C3-C7 | 110.4 |
| C2-C3-C13 | 108.6 |
| B4-C3-C7 | 110.0 |
| B4-C3-C13 | 113.9 |
| C7-C3-C13 | 101.0 |
| C3-B4-O5 | 118.1 |
| C3-B4-O6 | 123.4 |
| O5-B4-O6 | 118.4 |
| C3-C7-C8 | 105.8 |
| C7-C8-C9 | 114.1 |
| C7-C8-C12 | 105.5 |
| C9-C8-C12 | 104.0 |

OC[C@]1(B(O)O)C[C@@H]2CCN[C@H]2C1

| bond | length (Å) |
| --- | --- |
| O1-C2 | 1.434 |
| C2-C3 | 1.521 |
| C3-B4 | 1.587 |
| B4-O5 | 1.367 |
| B4-O6 | 1.359 |
| C3-C7 | 1.573 |
| C7-C8 | 1.516 |
| C8-C9 | 1.519 |
| C9-C10 | 1.569 |
| C10-N11 | 1.489 |
| N11-C12 | 1.456 |
| C12-C13 | 1.512 |
| C13-C3 | 1.579 |
| C12-C8 | 1.515 |

| angle | value (degrees) |
| --- | --- |
| O1-C2-C3 | 109.8 |
| C2-C3-B4 | 113.0 |
| C2-C3-C7 | 108.0 |
| C2-C3-C13 | 110.0 |
| B4-C3-C7 | 111.9 |
| B4-C3-C13 | 108.0 |
| C7-C3-C13 | 105.7 |
| C3-B4-O5 | 117.7 |
| C3-B4-O6 | 123.8 |
| O5-B4-O6 | 118.4 |
| C3-C7-C8 | 102.8 |
| C7-C8-C9 | 127.2 |
| C7-C8-C12 | 101.9 |
| C9-C8-C12 | 101.4 |

OC[C@]1(B(O)O)C[C@@H]2CCN[C@@H]2C1

| bond | length (Å) |
| --- | --- |
| O1-C2 | 1.436 |
| C2-C3 | 1.519 |
| C3-B4 | 1.592 |
| B4-O5 | 1.360 |
| B4-O6 | 1.367 |
| C3-C7 | 1.546 |
| C7-C8 | 1.529 |
| C8-C9 | 1.538 |
| C9-C10 | 1.526 |
| C10-N11 | 1.461 |
| N11-C12 | 1.467 |
| C12-C13 | 1.534 |
| C13-C3 | 1.543 |
| C12-C8 | 1.550 |

| angle | value (degrees) |
| --- | --- |
| O1-C2-C3 | 109.3 |
| C2-C3-B4 | 111.7 |
| C2-C3-C7 | 111.2 |
| C2-C3-C13 | 110.0 |
| B4-C3-C7 | 109.8 |
| B4-C3-C13 | 112.2 |
| C7-C3-C13 | 101.6 |
| C3-B4-O5 | 122.9 |
| C3-B4-O6 | 118.9 |
| O5-B4-O6 | 118.2 |
| C3-C7-C8 | 104.6 |
| C7-C8-C9 | 116.5 |
| C7-C8-C12 | 104.7 |
| C9-C8-C12 | 105.2 |

OC[C@]1(B(O)O)CC[C@H](CO[C@H]2Cc3ccccc3N2)C1

| bond | length (Å) |
| --- | --- |
| O1-C2 | 1.436 |
| C2-C3 | 1.519 |
| C3-B4 | 1.591 |
| B4-O5 | 1.360 |
| B4-O6 | 1.367 |
| C3-C7 | 1.545 |
| C7-C8 | 1.528 |
| C8-C9 | 1.546 |
| C9-C10 | 1.515 |
| C10-O11 | 1.424 |
| O11-C12 | 1.413 |
| C12-C13 | 1.542 |
| C13-C14 | 1.504 |
| C14:C15 | 1.382 |
| C15:C16 | 1.397 |
| C16:C17 | 1.391 |
| C17:C18 | 1.395 |
| C18:C19 | 1.387 |
| C19-N20 | 1.398 |
| C9-C21 | 1.543 |
| C21-C3 | 1.539 |
| N20-C12 | 1.455 |
| C19:C14 | 1.397 |

| angle | value (degrees) |
| --- | --- |
| O1-C2-C3 | 109.2 |
| C2-C3-B4 | 111.7 |
| C2-C3-C7 | 111.1 |
| C2-C3-C21 | 110.1 |
| B4-C3-C7 | 109.6 |
| B4-C3-C21 | 112.4 |
| C7-C3-C21 | 101.4 |
| C3-B4-O5 | 122.7 |
| C3-B4-O6 | 119.1 |
| O5-B4-O6 | 118.2 |
| C3-C7-C8 | 104.1 |
| C7-C8-C9 | 105.4 |
| C8-C9-C10 | 112.9 |
| C8-C9-C21 | 105.7 |

OC[C@]1(B(O)O)CC[C@H](CO[C@@H]2Cc3ccccc3N2)C1

| bond | length (Å) |
| --- | --- |
| O1-C2 | 1.434 |
| C2-C3 | 1.524 |
| C3-B4 | 1.586 |
| B4-O5 | 1.367 |
| B4-O6 | 1.360 |
| C3-C7 | 1.559 |
| C7-C8 | 1.526 |
| C8-C9 | 1.524 |
| C9-C10 | 1.509 |
| C10-O11 | 1.421 |
| O11-C12 | 1.413 |
| C12-C13 | 1.542 |
| C13-C14 | 1.504 |
| C14:C15 | 1.382 |
| C15:C16 | 1.397 |
| C16:C17 | 1.391 |
| C17:C18 | 1.395 |
| C18:C19 | 1.387 |
| C19-N20 | 1.396 |
| C9-C21 | 1.535 |
| C21-C3 | 1.556 |
| N20-C12 | 1.455 |
| C19:C14 | 1.398 |

| angle | value (degrees) |
| --- | --- |
| O1-C2-C3 | 109.7 |
| C2-C3-B4 | 112.9 |
| C2-C3-C7 | 109.5 |
| C2-C3-C21 | 107.9 |
| B4-C3-C7 | 108.7 |
| B4-C3-C21 | 113.1 |
| C7-C3-C21 | 104.3 |
| C3-B4-O5 | 118.0 |
| C3-B4-O6 | 123.6 |
| O5-B4-O6 | 118.3 |
| C3-C7-C8 | 104.8 |
| C7-C8-C9 | 102.8 |
| C8-C9-C10 | 114.4 |
| C8-C9-C21 | 103.6 |

OC[C@]1(B(O)O)CC[C@@H](CO[C@H]2Cc3ccccc3N2)C1

| bond | length (Å) |
| --- | --- |
| O1-C2 | 1.436 |
| C2-C3 | 1.526 |
| C3-B4 | 1.598 |
| B4-O5 | 1.358 |
| B4-O6 | 1.374 |
| C3-C7 | 1.534 |
| C7-C8 | 1.531 |
| C8-C9 | 1.547 |
| C9-C10 | 1.518 |
| C10-O11 | 1.412 |
| O11-C12 | 1.419 |
| C12-C13 | 1.537 |
| C13-C14 | 1.505 |
| C14:C15 | 1.381 |
| C15:C16 | 1.398 |
| C16:C17 | 1.391 |
| C17:C18 | 1.398 |
| C18:C19 | 1.387 |
| C19-N20 | 1.402 |
| C9-C21 | 1.544 |
| C21-C3 | 1.544 |
| N20-C12 | 1.446 |
| C19:C14 | 1.396 |

| angle | value (degrees) |
| --- | --- |
| O1-C2-C3 | 112.2 |
| C2-C3-B4 | 108.6 |
| C2-C3-C7 | 112.0 |
| C2-C3-C21 | 109.7 |
| B4-C3-C7 | 112.1 |
| B4-C3-C21 | 113.3 |
| C7-C3-C21 | 101.0 |
| C3-B4-O5 | 119.5 |
| C3-B4-O6 | 120.8 |
| O5-B4-O6 | 119.4 |
| C3-C7-C8 | 103.7 |
| C7-C8-C9 | 105.6 |
| C8-C9-C10 | 112.6 |
| C8-C9-C21 | 105.0 |